Isomers, computed (gas phase, 298.15 K, from a machine-learned potential, ±0.3 kcal/mol):

**C10H14N2O2S2**

| isomer | relative enthalpy (kcal/mol) |
| --- | --- |
| O=S(=O)(Nc1cc[nH]c1)[C@@H]1C[C@H]2SCC[C@@H]12 | 0.0 |
| O=S(=O)(Nc1cc[nH]c1)[C@@H]1C[C@H]2SCC[C@H]12 | 21.7 |
| O=S(=O)(Nc1cc[nH]c1)[C@@H]1C[C@@H]2SCC[C@@H]21 | 1.2 |
| O=S(=O)(Nc1cc[nH]c1)[C@@H]1C[C@@H]2SCC[C@H]21 | 19.4 |

**C6H11NO2S**

| isomer | relative enthalpy (kcal/mol) |
| --- | --- |
| CS[C@@H]1CO[C@H](C(N)=O)C1 | 6.5 |
| NC(=O)[C@@H]1CCC[C@@H](S)O1 | 0.0 |
| CC(=O)N[C@@H]1CO[C@H](S)C1 | 8.2 |
| C=CC[C@@H](NSC)C(=O)O | 24.3 |
| C=CCN[C@@H](SC)C(=O)O | 22.8 |

**C12H12ClN**

| isomer | relative enthalpy (kcal/mol) |
| --- | --- |
| ClC/C=C/C=C/C=C\c1ccncc1 | 2.5 |
| ClC/C=C/C=C/C=C/c1ccncc1 | 0.0 |
| ClC/C=C/C=C\C=C/c1ccncc1 | 4.2 |
| ClC/C=C/C=C\C=C\c1ccncc1 | 1.6 |